**Deprotonation enthalpies (computed, gas phase, 298.15 K, ±0.5 kcal/mol)**

Fc1ccc[nH]1:

ion formed: atom; deprotonation enthalpy (kcal/mol)
Fc1ccc[n-]1: N; 348.4

CC(=S)OCS:

CC(=S)OC[S-]: S; 341.8

CC(C)C(=O)CCC=O:

CC(C)C(=O)C[CH-]C=O: C; 353.7
CC(C)C(=O)[CH-]CC=O: C; 355.2
C[C-](C)C(=O)CCC=O: C; 363.1

CC(=O)OCC(N)(O)S:

CC(=O)OCC(N)(O)[S-]: S; 338.8
CC(=O)OCC(N)([O-])S: O; 347.4
[CH2-]C(=O)OCC(N)(O)S: C; 351.8

C=C(C)C(C)(N)O:

C=C(C)C(C)(N)[O-]: O; 367.4
C=C(C)C(C)([NH-])O: N; 379.4

CS(=O)(=O)CC(S)Cl:

CS(=O)(=O)CC([S-])Cl: S; 325.7
[CH2-]S(=O)(=O)CC(S)Cl: C; 353.7

CC(=O)CC1OC1C#N:

CC(=O)[CH-]C1OC1C#N: C; 346.0
[CH2-]C(=O)CC1OC1C#N: C; 356.6
CC(=O)CC1O[C-]1C#N: C; 364.0